**Bond lengths and angles, computed (isolated molecules, atoms numbered as in the SMILES, hydrogens last)**

C=Cc1cccc(Br)n1

| bond | length (Å) |
| --- | --- |
| C1=C2 | 1.335 |
| C2-C3 | 1.468 |
| C3:C4 | 1.393 |
| C4:C5 | 1.390 |
| C5:C6 | 1.385 |
| C6:C7 | 1.394 |
| C7-Br8 | 1.897 |
| C7:N9 | 1.311 |
| N9:C3 | 1.347 |

| angle | value (degrees) |
| --- | --- |
| C1-C2-C3 | 123.8 |
| C2-C3-C4 | 120.5 |
| C2-C3-N9 | 117.7 |
| C4-C3-N9 | 121.8 |
| C3-C4-C5 | 119.2 |
| C4-C5-C6 | 119.2 |
| C5-C6-C7 | 116.7 |
| C6-C7-Br8 | 118.1 |
| C6-C7-N9 | 125.4 |
| Br8-C7-N9 | 116.5 |
| C7-N9-C3 | 117.7 |

C=Cc1cccc(C#N)n1

| bond | length (Å) |
| --- | --- |
| C1=C2 | 1.335 |
| C2-C3 | 1.469 |
| C3:C4 | 1.399 |
| C4:C5 | 1.385 |
| C5:C6 | 1.387 |
| C6:C7 | 1.393 |
| C7-C8 | 1.445 |
| C8#N9 | 1.157 |
| C7:N10 | 1.332 |
| N10:C3 | 1.339 |

| angle | value (degrees) |
| --- | --- |
| C1-C2-C3 | 123.8 |
| C2-C3-C4 | 120.0 |
| C2-C3-N10 | 118.0 |
| C4-C3-N10 | 122.0 |
| C3-C4-C5 | 119.6 |
| C4-C5-C6 | 118.8 |
| C5-C6-C7 | 117.5 |
| C6-C7-C8 | 119.1 |
| C6-C7-N10 | 124.6 |
| C8-C7-N10 | 116.3 |
| C7-C8-N9 | 177.7 |
| C7-N10-C3 | 117.6 |

C=Cc1cccc(C(=O)OC)n1

| bond | length (Å) |
| --- | --- |
| C1=C2 | 1.335 |
| C2-C3 | 1.470 |
| C3:C4 | 1.398 |
| C4:C5 | 1.387 |
| C5:C6 | 1.386 |
| C6:C7 | 1.393 |
| C7-C8 | 1.500 |
| C8=O9 | 1.208 |
| C8-O10 | 1.331 |
| O10-C11 | 1.431 |
| C7:N12 | 1.329 |
| N12:C3 | 1.339 |

| angle | value (degrees) |
| --- | --- |
| C1-C2-C3 | 123.6 |
| C2-C3-C4 | 120.2 |
| C2-C3-N12 | 117.8 |
| C4-C3-N12 | 122.0 |
| C3-C4-C5 | 119.4 |
| C4-C5-C6 | 118.7 |
| C5-C6-C7 | 117.8 |
| C6-C7-C8 | 117.6 |
| C6-C7-N12 | 124.1 |
| C8-C7-N12 | 118.3 |
| C7-C8-O9 | 122.8 |
| C7-C8-O10 | 113.2 |
| O9-C8-O10 | 124.1 |
| C8-O10-C11 | 114.0 |

C=Cc1cccc(C(C)(C)C)n1

| bond | length (Å) |
| --- | --- |
| C1=C2 | 1.335 |
| C2-C3 | 1.470 |
| C3:C4 | 1.396 |
| C4:C5 | 1.385 |
| C5:C6 | 1.388 |
| C6:C7 | 1.397 |
| C7-C8 | 1.523 |
| C8-C9 | 1.525 |
| C8-C10 | 1.531 |
| C8-C11 | 1.531 |
| C7:N12 | 1.336 |
| N12:C3 | 1.338 |

| angle | value (degrees) |
| --- | --- |
| C1-C2-C3 | 124.2 |
| C2-C3-C4 | 119.8 |
| C2-C3-N12 | 118.0 |
| C4-C3-N12 | 122.2 |
| C3-C4-C5 | 118.6 |
| C4-C5-C6 | 119.1 |
| C5-C6-C7 | 119.0 |
| C6-C7-C8 | 123.2 |
| C6-C7-N12 | 121.7 |
| C8-C7-N12 | 115.1 |
| C7-C8-C9 | 112.4 |
| C7-C8-C10 | 108.4 |
| C7-C8-C11 | 108.5 |
| C9-C8-C10 | 109.1 |

C=Cc1cccc(CC)n1

| bond | length (Å) |
| --- | --- |
| C1=C2 | 1.335 |
| C2-C3 | 1.470 |
| C3:C4 | 1.395 |
| C4:C5 | 1.387 |
| C5:C6 | 1.386 |
| C6:C7 | 1.397 |
| C7-C8 | 1.502 |
| C8-C9 | 1.527 |
| C7:N10 | 1.334 |
| N10:C3 | 1.341 |

| angle | value (degrees) |
| --- | --- |
| C1-C2-C3 | 124.2 |
| C2-C3-C4 | 119.7 |
| C2-C3-N10 | 118.0 |
| C4-C3-N10 | 122.3 |
| C3-C4-C5 | 118.9 |
| C4-C5-C6 | 118.7 |
| C5-C6-C7 | 118.9 |
| C6-C7-C8 | 121.3 |
| C6-C7-N10 | 122.4 |
| C8-C7-N10 | 116.2 |
| C7-C8-C9 | 111.3 |
| C7-N10-C3 | 118.8 |

C=Cc1cccc(Cc2ccccc2)n1

| bond | length (Å) |
| --- | --- |
| C1=C2 | 1.335 |
| C2-C3 | 1.470 |
| C3:C4 | 1.394 |
| C4:C5 | 1.389 |
| C5:C6 | 1.384 |
| C6:C7 | 1.398 |
| C7-C8 | 1.507 |
| C8-C9 | 1.512 |
| C9:C10 | 1.396 |
| C10:C11 | 1.389 |
| C11:C12 | 1.393 |
| C12:C13 | 1.389 |
| C13:C14 | 1.392 |
| C7:N15 | 1.332 |
| N15:C3 | 1.343 |
| C14:C9 | 1.392 |

| angle | value (degrees) |
| --- | --- |
| C1-C2-C3 | 124.1 |
| C2-C3-C4 | 119.9 |
| C2-C3-N15 | 117.9 |
| C4-C3-N15 | 122.2 |
| C3-C4-C5 | 119.0 |
| C4-C5-C6 | 118.7 |
| C5-C6-C7 | 118.8 |
| C6-C7-C8 | 120.7 |
| C6-C7-N15 | 122.7 |
| C8-C7-N15 | 116.6 |
| C7-C8-C9 | 111.3 |
| C8-C9-C10 | 120.2 |
| C8-C9-C14 | 121.0 |
| C10-C9-C14 | 118.9 |